One bond to hydrogen stretched or pressed: calculated positions (Å) and forces (kcal/mol/Å, ±0.2); atoms in the order of the SMILES, hydrogens last

molecule,bond,relaxed length (Å),length (Å),"force on H, away from its neighbour (kcal/mol/Å)",energy above the relaxed shape (kcal/mol)
C1=CN(Cc2ccccc2)CC1,C4–H16,1.101,1.210,-54.9,3.3

C1=CN(Cc2ccccc2)CC1

atom x y z Fx Fy Fz
C1 -3.207 -1.530 0.267 0.7 0.2 -0.2
C2 -2.160 -1.350 1.080 -0.7 -0.4 -0.1
N3 -1.056 -0.768 0.436 1.2 4.7 2.0
C4 -0.256 0.148 1.225 -26.1 38.1 7.4
C5 1.044 0.492 0.546 -2.3 3.1 0.7
C6 1.479 1.812 0.477 0.5 0.1 -0.2
C7 2.696 2.127 -0.122 0.4 0.7 0.1
C8 3.487 1.122 -0.662 -0.6 -1.2 0.2
C9 3.053 -0.201 -0.604 0.7 1.0 -0.2
C10 1.840 -0.513 -0.004 -0.6 -1.3 0.1
C11 -1.596 -0.194 -0.806 -0.4 0.1 0.4
C12 -2.828 -1.052 -1.113 -0.2 -0.6 -0.2
H13 -4.115 -2.050 0.523 -0.1 0.1 0.0
H14 -2.064 -1.645 2.113 0.2 0.0 0.5
H15 -0.052 -0.332 2.186 -1.5 2.1 0.0
H16 -0.864 1.169 1.455 27.9 -46.2 -10.1
H17 0.861 2.599 0.890 0.0 -0.3 -0.1
H18 3.022 3.157 -0.170 -0.1 -0.2 0.0
H19 4.431 1.363 -1.129 0.3 0.2 -0.3
H20 3.662 -0.988 -1.026 -0.1 0.0 0.0
H21 1.492 -1.537 0.033 0.1 0.3 0.0
H22 -1.905 0.843 -0.613 0.2 -0.2 0.4
H23 -0.846 -0.193 -1.593 0.4 0.0 -0.5
H24 -3.607 -0.485 -1.618 0.0 0.1 -0.1
H25 -2.566 -1.900 -1.753 0.0 0.0 0.1